**Conformers, computed (gas phase, atoms numbered as in the SMILES, hydrogens last, from a machine-learned potential, ±0.4 kJ/mol)**

**O=C(c1ccc2ccccc2c1)c1ccc2csnc2n1**

conformer: shape, relative energy (kJ/mol)
- 1: O1-C2-C3-C4 14°; O1-C2-C13-C14 24°, 0.00
- 2: O1-C2-C3-C4 155°; O1-C2-C13-C14 -21°, 2.94

**O=C(Oc1ccnnc1)[C@H]1CC[C@H](C(F)F)c2cnsc2S1**

- 1: O1-C2-O3-C4 -10°; C2-O3-C4-C5 -45°; O1-C2-C10-C11 -29°; C12-C13-C14-F15 172°, 0.00
- 2: O1-C2-O3-C4 3°; C2-O3-C4-C5 45°; O1-C2-C10-C11 -96°; C12-C13-C14-F15 63°, 1.00
- 3: O1-C2-O3-C4 -9°; C2-O3-C4-C5 136°; O1-C2-C10-C11 -28°; C12-C13-C14-F15 172°, 2.17
- 4: O1-C2-O3-C4 -2°; C2-O3-C4-C5 -122°; O1-C2-C10-C11 -27°; C12-C13-C14-F15 -61°, 4.33
- 5: O1-C2-O3-C4 7°; C2-O3-C4-C5 -146°; O1-C2-C10-C11 119°; C12-C13-C14-F15 172°, 4.72

**CO[C@]1(N)CNCC[C@H]1/C=C/[C@H]1CCC[C@H](C)O1**

- 1: C1-O2-C3-N4 58°; O2-C3-N4-H22 81°; C8-C9-C10-C11 9°; C10-C11-C12-C13 119°, 0.00
- 2: C1-O2-C3-N4 57°; O2-C3-N4-H22 81°; C8-C9-C10-C11 9°; C10-C11-C12-C13 -123°, 3.44
- 3: C1-O2-C3-N4 -57°; O2-C3-N4-H22 -50°; C8-C9-C10-C11 -103°; C10-C11-C12-C13 6°; O2 on C3 equatorial; N4 on C3 axial; C10 on C9 equatorial; C11 on C12 equatorial; C17 on C16 axial, 4.24
- 4: C1-O2-C3-N4 59°; O2-C3-N4-H22 76°; C8-C9-C10-C11 -136°; C10-C11-C12-C13 111°, 7.02
- 5: C1-O2-C3-N4 63°; O2-C3-N4-H22 38°; C8-C9-C10-C11 -121°; C10-C11-C12-C13 14°; O2 on C3 equatorial; N4 on C3 axial; C10 on C9 equatorial; C11 on C12 equatorial; C17 on C16 axial, 8.44